**Reaction energies (computed, gas phase, 298.15 K, machine-learned potential, ±2 kJ/mol)**

reaction: type; ΔH (kJ/mol); Gibbs energy of reaction (kJ/mol); log10 K
- CSCC(C)S + ClCl (chlorine) → CC(S)CSCCl + Cl (hydrogen chloride): chlorination of a saturated carbon; -112.3; -110.0; 19.3
- CSCC(C)S + C (methane) → CC(C)S + CSC (dimethyl sulfide): exchange of groups with methane; 16.4; 8.5; -1.5
- CSCC(C)S(C)(=O)=O + C (methane) → CCS(C)(=O)=O + CCSC: exchange of groups with methane; 18.2; 7.1; -1.2
- CSCC(C)S(C)(=O)=O + ClCl (chlorine) → CSCC(CCl)S(C)(=O)=O + Cl (hydrogen chloride): chlorination of a saturated carbon; -112.8; -109.2; 19.1
- CSCC(C)c1ccccc1 + ClCl (chlorine) → CC(CSCCl)c1ccccc1 + Cl (hydrogen chloride): chlorination of a saturated carbon; -119.9; -115.6; 20.2
- CSCC(C)c1ccccc1 + ClCl (chlorine) → CSC(Cl)C(C)c1ccccc1 + Cl (hydrogen chloride): chlorination of a saturated carbon; -121.3; -119.2; 20.9
- C#CCCN=NC + [H][H] (hydrogen) → C=CCCN=NC: hydrogenation of the C#C bond to C=C; -168.3; -131.4; 23.0
- C#CCCN=NC + C (methane) → C#CC (propyne) + CCN=NC: exchange of groups with methane; 5.8; 1.5; -0.3
- C#CCN=NC + C (methane) → C#C (acetylene) + CCN=NC: exchange of groups with methane; 15.0; 15.3; -2.7
- C#CCN=NC + C (methane) → C#CC (propyne) + CN=NC: exchange of groups with methane; -0.2; -2.4; 0.4
- C=CCCN=NC + Br (hydrogen bromide) → CN=NCCC(C)Br: addition of hydrogen bromide to the C=C bond; -84.0; -37.1; 6.5
- C=CCCN=NC + Cl (hydrogen chloride) → CN=NCCC(C)Cl: addition of hydrogen chloride to the C=C bond; -74.9; -29.1; 5.1
- CN=NC + ClCl (chlorine) → CN=NCCl + Cl (hydrogen chloride): chlorination of a saturated carbon; -110.6; -111.5; 19.5